# Effects of one substituent (calculated, gas phase, 298.15 K, from a machine-learned potential, ±2 kJ/mol)

## Bond dissociation enthalpy

substituent	molecule	product	bond dissociation enthalpy (kJ/mol)
nitro	O=C(OC[N+](=O)[O-])c1ccccc1	O=[C]c1ccccc1 + [O]C[N+](=O)[O-]	415.2
methylsulfonyl	CS(=O)(=O)COC(=O)c1ccccc1	CS(=O)(=O)C[O] + O=[C]c1ccccc1	420.0
vinyl	C=CCOC(=O)c1ccccc1	C=CC[O] + O=[C]c1ccccc1	420.1
mercapto	O=C(OCS)c1ccccc1	O=[C]c1ccccc1 + [O]CS	417.4
benzyl	O=C(OCCc1ccccc1)c1ccccc1	O=[C]c1ccccc1 + [O]CCc1ccccc1	421.7
formyl	O=CCOC(=O)c1ccccc1	[O]CC=O + O=[C]c1ccccc1	418.9
tert-butyl	CC(C)(C)COC(=O)c1ccccc1	CC(C)(C)C[O] + O=[C]c1ccccc1	418.5
trifluoromethyl	O=C(OCC(F)(F)F)c1ccccc1	O=[C]c1ccccc1 + [O]CC(F)(F)F	419.8

substituent	molecule	product	bond dissociation enthalpy (kJ/mol)
methylsulfonyl	CS(=O)(=O)COCC(=O)O	CS(=O)(=O)[CH]OCC(=O)O + [H]	403.9
methylthio	CSCOCC(=O)O	CS[CH]OCC(=O)O + [H]	395.2
carboxy	O=C(O)COCC(=O)O	O=C(O)[CH]OCC(=O)O + [H]	367.6
hydroxy	O=C(O)COCO	O=C(O)CO[CH]O + [H]	398.0
formyl	O=CCOCC(=O)O	O=C[CH]OCC(=O)O + [H]	354.2
isopropyl	CC(C)COCC(=O)O	CC(C)[CH]OCC(=O)O + [H]	402.6
bromo	O=C(O)COCBr	O=C(O)CO[CH]Br + [H]	411.2
methoxycarbonyl	COC(=O)COCC(=O)O	COC(=O)[CH]OCC(=O)O + [H]	368.9

## Deprotonation enthalpy

substituent	molecule	product	deprotonation enthalpy (kJ/mol)
mercapto	NCCS(=O)(=O)NCS	NCCS(=O)(=O)[N-]CS	1418.6
ethynyl	C#CCNS(=O)(=O)CCN	C#CC[N-]S(=O)(=O)CCN	1432.1
methyl	CCNS(=O)(=O)CCN	CC[N-]S(=O)(=O)CCN	1443.9
phenyl	NCCS(=O)(=O)NCc1ccccc1	NCCS(=O)(=O)[N-]Cc1ccccc1	1430.8
cyano	N#CCNS(=O)(=O)CCN	N#CC[N-]S(=O)(=O)CCN	1405.7
vinyl	C=CCNS(=O)(=O)CCN	C=CC[N-]S(=O)(=O)CCN	1431.8
fluoro	NCCS(=O)(=O)NCF	NCCS(=O)(=O)[N-]CF	1401.1
ethyl	CCCNS(=O)(=O)CCN	CCC[N-]S(=O)(=O)CCN	1437.3